## Calculated geometry (gas phase, Å, at the energy minimum)

### C/N=C(/CC1CCC1)c1ccc(C(F)(F)F)cc1, C14H16F3N

34
C/N=C(/CC1CCC1)c1ccc(C(F)(F)F)cc1 C14H16F3N
C -2.3754 2.5625 -1.2120
H -1.8539 3.2959 -1.8234
F 4.8526 0.1776 1.8500
H -3.2539 0.8498 0.6260
C 3.1704 -0.5583 0.3750
C -1.5579 1.3858 -0.6336
C 4.6332 -0.4083 0.6695
F 5.2532 0.3254 -0.2626
H -3.7655 3.2942 0.4219
C 2.7628 -0.7749 -0.9375
H -3.2434 2.1923 -1.7586
C -0.9904 -1.0405 -0.5130
H -0.1540 -3.1115 0.7638
C -2.7515 2.9496 0.2354
C 2.2373 -0.5146 1.4031
F 5.2551 -1.5962 0.7006
N -1.7624 -1.9577 -0.0806
H 1.0960 -1.0973 -2.2412
C 1.4141 -0.9379 -1.2198
H 0.1580 -0.6486 1.9100
H -2.0484 3.6736 0.6442
H -0.5300 1.7055 -0.4473
H -2.6004 -0.2264 -1.6081
H -1.8764 1.3718 1.6154
C 0.4655 -0.9046 -0.1965
H -1.0094 0.1416 -2.2970
C 0.8894 -0.6894 1.1141
C -1.5755 0.0539 -1.3648
H -1.6664 -3.9663 0.3944
H 2.5597 -0.3386 2.4187
C -2.3876 1.5113 0.6643
H 3.4944 -0.8048 -1.7321
H -1.5966 -2.8853 1.7714
C -1.2425 -3.0296 0.7502

Rotational constants (GHz): 0.704, 0.202, 0.180

### C/N=C(\CC1CCC1)c1ccc(C(F)(F)F)cc1, C14H16F3N

34
C/N=C(\CC1CCC1)c1ccc(C(F)(F)F)cc1 C14H16F3N
H 3.1148 -2.2994 -1.0355
H -3.3327 -1.9714 -1.4681
F -0.9580 3.9375 3.8999
H 3.1847 -3.0212 0.5715
H -0.6362 3.7483 0.0687
C 0.2165 1.7831 -0.0874
C 0.0066 3.0012 1.9713
H -2.0580 -0.8536 -3.3213
H 0.7340 2.0027 3.7280
H -2.6750 -3.4780 -2.1318
F 0.6843 4.9990 3.0081
H -1.6216 -2.2737 0.3438
C 2.5380 -2.5047 -0.1316
H 1.4539 -0.0204 2.4822
N 2.0682 -1.2772 0.4906
C -1.5589 -1.5853 -2.6895
C 0.5964 1.9412 2.6579
C -0.3823 4.2348 2.7283
C -1.3219 -2.3581 -0.6983
H -0.5899 -3.1610 -0.7970
F -1.2403 4.9996 2.0459
H 0.8329 0.0662 -2.1463
C 0.8083 0.7135 0.5841
H 1.1582 -1.6415 -1.9533
H -0.8838 -2.1863 -3.3003
C 1.2457 -0.5226 -0.1296
C 0.6554 -0.7923 -1.4937
H 0.0607 1.7410 -1.1553
C 0.9935 0.8096 1.9679
C -2.4221 -2.4826 -1.7757
C -0.1796 2.9264 0.5995
H 1.7168 -3.1735 -0.3958
H -1.3722 -0.2206 -1.0158
C -0.8367 -1.0805 -1.4213

Rotational constants (GHz): 0.777, 0.187, 0.166

### C/N=C(/C[C@@H]1CO1)C(=O)O, C6H9NO3

19
C/N=C(/C[C@@H]1CO1)C(=O)O C6H9NO3
H -0.8835 -2.1146 2.4336
O -0.1950 -1.0440 -2.0458
H 2.4703 0.6281 -1.1500
H -2.1083 0.7730 -0.5311
H 3.0208 0.7574 0.5410
C 2.3376 1.1566 -0.2059
O 0.5447 0.9538 -2.6765
C -0.6159 -1.4640 1.6132
C -1.6515 -0.6687 0.9646
N 0.9926 1.0997 0.3423
H -0.4802 -1.4738 -1.2128
O -1.1668 -1.8759 0.3435
C -1.3547 0.6229 0.2442
C 0.0274 0.6731 -0.3631
C 0.1603 0.2202 -1.8069
H 0.4087 -1.1219 1.5725
H 2.5937 2.2042 -0.3572
H -1.4356 1.4406 0.9594
H -2.6646 -0.7669 1.3349

Rotational constants (GHz): 1.979, 1.097, 0.884